# Calculated conformers (isolated molecules, atoms numbered as in the SMILES, hydrogens last, ±0.4 kJ/mol)

## C1C[C@H]2CCSCC[C@H]2C1

conformer	shape	energy above the lowest (kJ/mol)
1	differs in other angles	0.00
2	differs in other angles	5.47
3	differs in other angles	9.59
4	differs in other angles	11.62

## C1C[C@H]2CCSCC[C@@H]2C1

conformer	shape	energy above the lowest (kJ/mol)
1	differs in other angles	0.00
2	differs in other angles	8.68
3	differs in other angles	14.26